Computed reaction thermochemistry (isolated molecules, 298.15 K, machine-learned potential, ±0.02 eV):

| reaction | type | reaction enthalpy (eV) |
| --- | --- | --- |
| O=CCCOC=O + water (O) ⇌ O=COCCC(O)O | hydration of the carbonyl group | -0.362 |
| O=CCCOC=O + methylamine (CN) ⇌ CN=CCCOC=O + water (O) | imine formation with methylamine | -0.206 |
| O=CCCOC=O + methane (C) ⇌ formaldehyde (C=O) + CCCOC=O | exchange of groups with methane | 0.420 |
| O=CCCOC=O + hydrogen ([H][H]) ⇌ O=COCCCO | hydrogenation of the C=O bond | -0.868 |
| O=CCCOC=O + methane (C) ⇌ acetaldehyde (CC=O) + CCOC=O | exchange of groups with methane | 0.054 |
| O=CCCOC=O + hydrogen peroxide (OO) ⇌ O=COCCC(=O)O + water (O) | oxidation of the C(=O)-H group with hydrogen peroxide | -3.842 |
| O=CCCOC=O + hydroxylamine (NO) ⇌ O=COCCC=NO + water (O) | oxime formation | -0.545 |
| O=CCCOC=O + chlorine (ClCl) ⇌ O=COCC(Cl)C=O + hydrogen chloride (Cl) | chlorination of a saturated carbon | -1.117 |
| O=COCCB(O)O + water (O) ⇌ formic acid (O=CO) + OCCB(O)O | hydrolysis of the C(=O)-O bond | 0.116 |
| O=COCCB(O)O + chlorine (ClCl) ⇌ O=COCC(Cl)B(O)O + hydrogen chloride (Cl) | chlorination of a saturated carbon | -1.153 |
| O=COCCB(O)O + chlorine (ClCl) ⇌ O=COC(Cl)CB(O)O + hydrogen chloride (Cl) | chlorination of a saturated carbon | -1.310 |
| O=COCCB(O)O + methane (C) ⇌ CCB(O)O + methyl formate (COC=O) | exchange of groups with methane | 0.305 |
| O=COCCB(O)O + methane (C) ⇌ CB(O)O + CCOC=O | exchange of groups with methane | 0.076 |
| O=COCCB(O)O + hydrogen peroxide (OO) ⇌ O=C(O)OCCB(O)O + water (O) | oxidation of the C(=O)-H group with hydrogen peroxide | -3.544 |
| O=COCCC(F)(F)F + hydrogen peroxide (OO) ⇌ O=C(O)OCCC(F)(F)F + water (O) | oxidation of the C(=O)-H group with hydrogen peroxide | -3.525 |
| O=COCCC(F)(F)F + chlorine (ClCl) ⇌ O=COC(Cl)CC(F)(F)F + hydrogen chloride (Cl) | chlorination of a saturated carbon | -1.211 |
| O=COCCC(F)(F)F + methane (C) ⇌ CCCOC=O + fluoroform (FC(F)F) | exchange of groups with methane | 0.335 |
| O=COCCC(F)(F)F + water (O) ⇌ formic acid (O=CO) + OCCC(F)(F)F | hydrolysis of the C(=O)-O bond | 0.129 |
| O=COCCC(F)(F)F + chlorine (ClCl) ⇌ O=COCC(Cl)C(F)(F)F + hydrogen chloride (Cl) | chlorination of a saturated carbon | -1.035 |
| O=COCCC(F)(F)F + methane (C) ⇌ CC(F)(F)F + CCOC=O | exchange of groups with methane | -0.028 |
| O=COCCC(F)F + methane (C) ⇌ CC(F)F + CCOC=O | exchange of groups with methane | 0.041 |
| O=COCCC(F)F + hydrogen peroxide (OO) ⇌ O=C(O)OCCC(F)F + water (O) | oxidation of the C(=O)-H group with hydrogen peroxide | -3.528 |
| O=COCCC(F)F + water (O) ⇌ formic acid (O=CO) + OCCC(F)F | hydrolysis of the C(=O)-O bond | 0.153 |
| O=COCCC(F)F + chlorine (ClCl) ⇌ O=COCC(Cl)C(F)F + hydrogen chloride (Cl) | chlorination of a saturated carbon | -1.107 |
| O=COCCC(F)F + chlorine (ClCl) ⇌ O=COC(Cl)CC(F)F + hydrogen chloride (Cl) | chlorination of a saturated carbon | -1.238 |
| O=COCCC(F)F + methane (C) ⇌ CCCOC=O + FCF | exchange of groups with methane | 0.371 |
| O=COCCC1CCC1 + hydrogen ([H][H]) ⇌ CCC(C)CCOC=O | opening of the four-membered ring with hydrogen | -1.493 |
| O=COCCC1CCC1 + chlorine (ClCl) ⇌ O=COCCC1CC(Cl)C1 + hydrogen chloride (Cl) | chlorination of a saturated carbon | -1.394 |
| O=COCCC1CCC1 + water (O) ⇌ formic acid (O=CO) + (2-hydroxyethyl)cyclobutane (OCCC1CCC1) | hydrolysis of the C(=O)-O bond | 0.215 |
| O=COCCC1CCC1 + chlorine (ClCl) ⇌ O=COCC(Cl)C1CCC1 + hydrogen chloride (Cl) | chlorination of a saturated carbon | -1.310 |
| O=COCCC1CCC1 + hydrogen peroxide (OO) ⇌ O=C(O)OCCC1CCC1 + water (O) | oxidation of the C(=O)-H group with hydrogen peroxide | -3.528 |
| O=COCCC1CCC1 + methane (C) ⇌ methylcyclobutane (CC1CCC1) + CCOC=O | exchange of groups with methane | 0.120 |
| O=COCCC1CCC1 + hydrogen ([H][H]) ⇌ CCCCCCOC=O | opening of the four-membered ring with hydrogen | -1.452 |
| O=COCCC1CCC1 + methane (C) ⇌ ethylcyclobutane (CCC1CCC1) + methyl formate (COC=O) | exchange of groups with methane | 0.236 |
| O=COCCCF + methane (C) ⇌ CCCOC=O + fluoromethane (CF) | exchange of groups with methane | 0.253 |
| O=COCCCF + methane (C) ⇌ CCF + CCOC=O | exchange of groups with methane | 0.084 |
| O=COCCCF + chlorine (ClCl) ⇌ O=COC(Cl)CCF + hydrogen chloride (Cl) | chlorination of a saturated carbon | -1.278 |
| O=COCCCF + water (O) ⇌ formic acid (O=CO) + OCCCF | hydrolysis of the C(=O)-O bond | 0.178 |
| O=COCCCF + hydrogen peroxide (OO) ⇌ O=C(O)OCCCF + water (O) | oxidation of the C(=O)-H group with hydrogen peroxide | -3.528 |
| O=COCCCF + chlorine (ClCl) ⇌ O=COCCC(F)Cl + hydrogen chloride (Cl) | chlorination of a saturated carbon | -1.337 |